Conformers, calculated (isolated molecules, atoms numbered as in the SMILES, hydrogens last, from a machine-learned potential, ±0.1 kcal/mol)

**C#CC/C=C/[C@H](OC=C)c1ccc(Cl)cc1**

conformer	shape	relative energy (kcal/mol)
1	C2-C3-C4-C5 2°; C4-C5-C6-O7 1°; C5-C6-O7-C8 165°; C6-O7-C8-C9 3°; C5-C6-C10-C11 -98°	0.00
2	C2-C3-C4-C5 -119°; C4-C5-C6-O7 132°; C5-C6-O7-C8 162°; C6-O7-C8-C9 4°; C5-C6-C10-C11 85°	0.41
3	C2-C3-C4-C5 -1°; C4-C5-C6-O7 5°; C5-C6-O7-C8 82°; C6-O7-C8-C9 -7°; C5-C6-C10-C11 60°	0.67
4	C2-C3-C4-C5 -125°; C4-C5-C6-O7 -123°; C5-C6-O7-C8 165°; C6-O7-C8-C9 4°; C5-C6-C10-C11 -90°	0.72
5	C2-C3-C4-C5 -120°; C4-C5-C6-O7 3°; C5-C6-O7-C8 165°; C6-O7-C8-C9 3°; C5-C6-C10-C11 -99°	0.82

**C#CC/C=C\[C@H](OC=C)c1ccc(Cl)cc1**

conformer	shape	relative energy (kcal/mol)
1	C2-C3-C4-C5 -100°; C4-C5-C6-O7 -128°; C5-C6-O7-C8 164°; C6-O7-C8-C9 5°; C5-C6-C10-C11 -83°	0.00
2	C2-C3-C4-C5 -112°; C4-C5-C6-O7 -136°; C5-C6-O7-C8 77°; C6-O7-C8-C9 -1°; C5-C6-C10-C11 -63°	0.32
3	C2-C3-C4-C5 131°; C4-C5-C6-O7 -131°; C5-C6-O7-C8 166°; C6-O7-C8-C9 3°; C5-C6-C10-C11 -89°	0.72
4	C2-C3-C4-C5 101°; C4-C5-C6-O7 -152°; C5-C6-O7-C8 74°; C6-O7-C8-C9 -1°; C5-C6-C10-C11 -119°	1.09